# Conformers of CN1CC[C@@H]([N+](=O)[O-])C1 (calculated, gas phase, atoms numbered as in the SMILES, hydrogens last, ±0.004 eV)

| conformer | shape | relative energy (eV) |
| --- | --- | --- |
| 1 | C4-C5-N6-O7 41° | 0.000 |
| 2 | C4-C5-N6-O7 -21° | 0.025 |
| 3 | C4-C5-N6-O7 61° | 0.060 |
| 4 | C4-C5-N6-O7 44° | 0.103 |